A relaxed molecule: calculated positions (Å); atoms in the order of the SMILES, hydrogens last

Positions:
C1 -2.672 -1.026 -0.940
C2 -1.874 -0.872 0.113
C3 -0.754 0.131 0.213
N4 -0.675 1.010 -0.943
C5 -1.477 2.125 -1.038
C6 -2.583 2.388 -0.323
C7 -3.355 3.628 -0.561
F8 -4.582 3.349 -1.183
C9 0.580 -0.558 0.397
C10 0.976 -1.578 -0.466
C11 2.221 -2.178 -0.322
C12 3.098 -1.785 0.689
C13 4.452 -2.420 0.829
C14 2.692 -0.770 1.554
C15 1.451 -0.160 1.408
H16 -3.454 -1.770 -0.939
H17 -2.563 -0.401 -1.816
H18 -2.002 -1.495 0.991
H19 -0.938 0.745 1.106
H20 0.251 1.119 -1.316
H21 -1.154 2.830 -1.795
H22 -2.960 1.687 0.409
H23 -3.603 4.144 0.366
H24 -2.813 4.310 -1.216
H25 0.299 -1.909 -1.243
H26 2.513 -2.971 -0.999
H27 4.742 -2.499 1.876
H28 5.212 -1.826 0.320
H29 4.465 -3.417 0.393
H30 3.352 -0.455 2.352
H31 1.154 0.628 2.088

Bonds of each atom but hydrogen, with their lengths:
C1: C2 1.330, H16 1.079, H17 1.082
C2: C1 1.330, C3 1.507, H18 1.084
C3: C2 1.507, N4 1.454, C9 1.513, H19 1.099
N4: C3 1.454, C5 1.377, H20 1.004
C5: N4 1.377, C6 1.343, H21 1.084
C6: C5 1.343, C7 1.480, H22 1.081
C7: C6 1.480, F8 1.404, H23 1.090, H24 1.090
F8: C7 1.404
C9: C3 1.513, C10 1.394, C15 1.393
C10: C9 1.394, C11 1.390, H25 1.082
C11: C10 1.390, C12 1.395, H26 1.083
C12: C11 1.395, C13 1.502, C14 1.394
C13: C12 1.502, H27 1.089, H28 1.091, H29 1.088
C14: C12 1.394, C15 1.391, H30 1.082
C15: C9 1.393, C14 1.391, H31 1.082

Double bonds: C1=C2, C5=C6
Aromatic bonds: C9:C10, C9:C15, C10:C11, C11:C12, C12:C14, C14:C15

C3 [C@H]: H19, N4, C9 anticlockwise seen from C2
C5=C6 E: N4 and C7 on opposite sides

SMILES: C=C[C@H](N/C=C/CF)c1ccc(C)cc1